Heats of reaction (calculated, gas phase, 298.15 K, ±3 kJ/mol):

| reaction | reaction enthalpy (kJ/mol) | Gibbs energy of reaction (kJ/mol) |
| --- | --- | --- |
| CC(O)C(O)c1ccc(C(F)(F)F)cc1 + ClCl ⇌ CC(O)C(O)c1ccc(C(F)(F)F)c(Cl)c1 + Cl | -109 | -105 |
| CC(O)C(O)c1ccc(C(F)(F)F)cc1 + C ⇌ CC(O)CO + Cc1ccc(C(F)(F)F)cc1 | 25 | 10 |
| CC(O)C(O)c1ccc(F)cc1 + O[N+](=O)[O-] ⇌ CC(O)C(O)c1ccc(F)c([N+](=O)[O-])c1 + O | -95 | -89 |
| CC(O)C(O)c1ccc(F)cc1 + ClCl ⇌ CC(O)C(O)(Cl)c1ccc(F)cc1 + Cl | -146 | -140 |
| CC(O)C(O)c1cccs1 ⇌ CC(O)=Cc1cccs1 + O | 14 | -33 |
| CC(O)C(O)c1cccs1 + ClCl ⇌ OC(CCl)C(O)c1cccs1 + Cl | -113 | -110 |
| CC(O)C(O)c1ccncc1 + ClCl ⇌ OC(CCl)C(O)c1ccncc1 + Cl | -120 | -116 |
| CC(O)C(O)c1ccncc1 ⇌ CC(O)=Cc1ccncc1 + O | 16 | -31 |
| CCC(O)C(O)C(F)(F)F + C ⇌ CCC(C)O + OCC(F)(F)F | 28 | 16 |
| CCC(O)C(O)C(F)(F)F ⇌ CCC(O)C(=O)C(F)(F)F + [H][H] | 101 | 63 |
| CCC(O)C(O)COC + C ⇌ CC + COCC(O)C(C)O | 11 | 8 |
| CCC(O)C(O)COC ⇌ CCC(O)C(=O)COC + [H][H] | 74 | 35 |
| CCC(O)C(O)Cc1ccc(OC)cc1 + O[N+](=O)[O-] ⇌ CCC(O)C(O)Cc1ccc(OC)cc1[N+](=O)[O-] + O | -121 | -112 |
| CCC(O)C(O)Cc1ccc(OC)cc1 ⇌ CCC(O)=CCc1ccc(OC)cc1 + O | 43 | -7 |
| CCC(O)C(O)Cc1ccco1 + O[N+](=O)[O-] ⇌ CCC(O)C(O)Cc1occc1[N+](=O)[O-] + O | -114 | -107 |
| CCC(O)C(O)Cc1ccco1 + C ⇌ CCC(O)C(C)O + Cc1ccco1 | 14 | 1 |